**Computed conformers (isolated molecules, atoms numbered as in the SMILES, hydrogens last, machine-learned potential, ±0.1 kcal/mol)**

Cl/C=C/C[C@H]1CO1:

conformer	shape	energy above the lowest (kcal/mol)
1	C2-C3-C4-C5 -121°; C3-C4-C5-C6 -144°	0.00
2	C2-C3-C4-C5 122°; C3-C4-C5-C6 -27°	0.03
3	C2-C3-C4-C5 116°; C3-C4-C5-C6 89°	0.17
4	C2-C3-C4-C5 13°; C3-C4-C5-C6 -145°	0.30
5	C2-C3-C4-C5 113°; C3-C4-C5-C6 -148°	0.52

Cl/C=C\C[C@H]1CO1:

conformer	shape	energy above the lowest (kcal/mol)
1	C2-C3-C4-C5 -118°; C3-C4-C5-C6 -141°	0.00
2	C2-C3-C4-C5 114°; C3-C4-C5-C6 -30°	0.04
3	C2-C3-C4-C5 105°; C3-C4-C5-C6 91°	0.51
4	C2-C3-C4-C5 122°; C3-C4-C5-C6 -148°	1.08
5	C2-C3-C4-C5 -15°; C3-C4-C5-C6 102°	3.02